Reaction enthalpies from bond strengths, computed (isolated molecules, 298.15 K, bond dissociation enthalpies in kJ/mol, machine-learned potential, ±2 kJ/mol)

CCCC#CCC(N)=O + methane (C) → CCCC#CCC(=O)NC + hydrogen ([H][H]): ΔH 74.9 kJ/mol
  broken: N-H in CCCC#CCC(N)=O 477.9, C-H in methane (C) 438.0
  formed: N-C in CCCC#CCC(=O)NC 405.6, H-H in hydrogen ([H][H]) 435.4

CC(=O)OCOCF + hydrogen peroxide (OO) → CC(=O)OCOO + OCF: ΔH -19.0 kJ/mol
  broken: O-C in CC(=O)OCOCF 386.6, O-O in hydrogen peroxide (OO) 209.5
  formed: O-O in CC(=O)OCOO 183.6, C-O in OCF 431.5